Conformers, calculated (gas phase, atoms numbered as in the SMILES, hydrogens last, ±0.1 kcal/mol)

N#C[C@@](O)(CF)C[SiH3]:

conformer: shape | energy above the lowest (kcal/mol)
1: C2-C3-O4-H9 66°; C2-C3-C5-F6 -64°; C2-C3-C7-Si8 73° | 0.00
2: C2-C3-O4-H9 67°; C2-C3-C5-F6 -66°; C2-C3-C7-Si8 160° | 0.46
3: C2-C3-O4-H9 67°; C2-C3-C5-F6 -67°; C2-C3-C7-Si8 -59° | 0.76
4: C2-C3-O4-H9 170°; C2-C3-C5-F6 -175°; C2-C3-C7-Si8 74° | 1.40
5: C2-C3-O4-H9 174°; C2-C3-C5-F6 -178°; C2-C3-C7-Si8 -56° | 1.92

C=C[C@@H]1C[C@H]1/C=C\C:

1: C1-C2-C3-C4 -145°; C4-C5-C6-C7 -148° | 0.00
2: C1-C2-C3-C4 -15°; C4-C5-C6-C7 -145° | 0.88
3: C1-C2-C3-C4 -14°; C4-C5-C6-C7 131° | 2.53
4: C1-C2-C3-C4 -13°; C4-C5-C6-C7 -55° | 2.73
5: C1-C2-C3-C4 88°; C4-C5-C6-C7 -62° | 2.92

CC(C)(C)c1nsnc1NN:

1: C1-C2-C5-N6 115°; N8-C9-N10-N11 -14°; C9-N10-N11-H22 -27° | 0.00
2: C1-C2-C5-N6 76°; N8-C9-N10-N11 -14°; C9-N10-N11-H22 85° | 1.92
3: C1-C2-C5-N6 141°; N8-C9-N10-N11 120°; C9-N10-N11-H22 158° | 4.07
4: C1-C2-C5-N6 140°; N8-C9-N10-N11 112°; C9-N10-N11-H22 -28° | 5.08

CCc1ccnc(C(C)(C)C)c1:

1: C1-C2-C3-C4 90°; N6-C7-C8-C9 179° | 0.00
2: C1-C2-C3-C4 79°; N6-C7-C8-C9 109° | 0.96

C#CC[C@H]1C=C[C@H](C=O)C=C1:

1: C2-C3-C4-C5 174°; C6-C7-C8-O9 121° | 0.00
2: C2-C3-C4-C5 -62°; C6-C7-C8-O9 117° | 0.67
3: C2-C3-C4-C5 174°; C6-C7-C8-O9 8° | 0.78
4: C2-C3-C4-C5 -64°; C6-C7-C8-O9 6° | 1.25

C(#C[C@@H]1CCC[C@H]2CCCC[C@@H]2CC1)c1ccc2ncnnc2c1:

1: C6 on C7 equatorial; C13 on C12 equatorial | 0.00
2: C6 on C7 equatorial; C13 on C12 equatorial | 1.65
3: differs in other angles | 4.75
4: differs in other angles | 4.94
5: differs in other angles | 5.27